Heats of reaction, computed (gas phase, 298.15 K, ±0.5 kcal/mol)

| reaction | type | heat of reaction (kcal/mol) |
| --- | --- | --- |
| CSCCC(C)O + hydrogen peroxide, OO = CC(O)CCS(C)=O + water, O | oxidation of the sulfur atom with hydrogen peroxide | -54.1 |
| CSCCC(C)O = C=CCCSC + water, O | loss of water | 14.2 |
| CSCCC(C)O = CC=CCSC + water, O | loss of water | 10.5 |
| CSCCC(C)O + methane, C = ethane, CC + CSCCCO | exchange of groups with methane | 7.0 |